# Reaction thermochemistry (computed, gas phase, 298.15 K, from a machine-learned potential, ±0.9 kcal/mol)

reaction: type | reaction enthalpy (kcal/mol) | Gibbs energy of reaction (kcal/mol) | log10 K
CP(CS(N)(=O)=O)C1(F)CCCCNC1 + ClCl -> CP(CS(N)(=O)=O)C1(F)CNCCC(Cl)C1 + Cl: chlorination of a saturated carbon | -29.2 | -28.4 | 20.8
CP(CS(N)(=O)=O)C1(F)CCCCNC1 + ClCl -> CP(CS(N)(=O)=O)C1(F)CNCCCC1Cl + Cl: chlorination of a saturated carbon | -29.0 | -28.0 | 20.5